# Calculated isomers (isolated molecules, 298.15 K)

## C13H23N (±0.01 eV)

isomer: ΔH relative to the lowest isomer listed (eV)
C=C[C@H](N/C=C\C1CCC1)C(C)(C)C: 0.015
C=C[C@H](N/C=C/C1CCC1)C(C)(C)C: 0.000

## C19H25N3OS (±0.015 eV)

O=C(N[C@H]1CCCCCN1)[C@@H]1CCCc2cnc3ccsc3c2C1: 0.129
O=C(N[C@H]1CCCCCN1)[C@H]1CCCc2cnc3ccsc3c2C1: 0.000

## C3H3N3O2 (±0.008 eV)

O/N=C/c1ncon1: 0.000
O/N=C\c1ncon1: 0.077

## C17H17N (±0.03 eV)

C(=C(\Cc1ccccc1)C1CC1)/c1ccncc1: 1.362
C(/Cc1ccccc1)=C(\c1ccncc1)C1CC1: 1.404
Nc1ccc(C2=CCC[C@H]2c2ccccc2)cc1: 0.000
Nc1ccc(/C=C(\c2ccccc2)C2CC2)cc1: 1.031
Nc1ccc(/C(=C\c2ccccc2)C2CC2)cc1: 1.025

## C16H14O (±0.012 eV)

c1ccc([C@@H]2C=C[C@H](c3ccco3)C=C2)cc1: 0.000
c1ccc([C@@H]2C=C[C@@H](c3ccco3)C=C2)cc1: 0.025

## C7H12OS (±0.008 eV)

CC(C)/C=C/C(=O)CS: 0.000
CC(C)/C=C\C(=O)CS: 0.077

## C8H10N2O (±0.02 eV)

N#CN1C[C@H](C2CC2)CC1=O: 1.768
C/C(=N\O)c1ccc(N)cc1: 1.897
C[C@](N)(C#N)Cc1ccco1: 1.484
CNC(=O)c1cccc(N)c1: 0.111
C#C[C@](N)(C#N)CCC(C)=O: 2.855
CCc1cc(C#N)c(CN)o1: 1.387
CC(=O)c1cccc(CN)n1: 0.723
CC(=O)Nc1cccc(N)c1: 0.000

## C10H20 (±0.009 eV)

CC(C)[C@@H]1CC[C@@H]1C(C)C: 0.137
CC(C)[C@H]1CC[C@@H]1C(C)C: 0.000